Tautomeric equilibria (computed, isolated molecules, 298.15 K, from a machine-learned potential, ±0.4 kcal/mol)

| tautomer A | tautomer B | ΔH (A to B) (kcal/mol) | ΔG (A to B) (kcal/mol) |
| --- | --- | --- | --- |
| CC(=O)c1c[nH]c(Cc2ccccc2)n1 | CC(=O)C1C=NC(=Cc2ccccc2)N1 | 25.3 | 25.5 |
| CC(=O)c1c[nH]c(Cc2ccccc2)n1 | C=C(O)C1C=NC(=Cc2ccccc2)N1 | 35.2 | 36.2 |
| CC(=O)c1c[nH]c(Cc2ccccc2)n1 | C=C(O)c1c[nH]c(Cc2ccccc2)n1 | 11.0 | 11.8 |
| CC(=O)c1c[nH]c(Cc2ccccc2)n1 | C=C(O)C1C=NC(Cc2ccccc2)=N1 | 32.5 | 33.2 |
| CC(=O)c1c[nH]c(F)n1 | C=C(O)c1cnc(F)[nH]1 | 13.1 | 13.5 |
| CC(=O)c1c[nH]c(F)n1 | CC(O)=C1C=NC(F)=N1 | 8.6 | 9.3 |
| CC(=O)c1c[nH]c(F)n1 | C=C(O)C1C=NC(F)=N1 | 27.4 | 27.9 |
| CC(=O)c1c[nH]c(F)n1 | CC(=O)c1cnc(F)[nH]1 | -2.0 | -2.2 |
| CC(=O)c1c[nH]c(N(C)C)n1 | CC(O)=C1C=NC(N(C)C)=N1 | 6.1 | 6.5 |
| CC(=O)c1c[nH]c(N(C)C)n1 | C=C(O)C1C=NC(N(C)C)=N1 | 23.3 | 23.7 |
| CC(=O)c1c[nH]c(N(C)C)n1 | C=C(O)c1c[nH]c(N(C)C)n1 | 11.3 | 12.0 |
| CC(=O)c1c[nH]c(N(C)C)n1 | CC(=O)c1cnc(N(C)C)[nH]1 | -3.6 | -3.9 |
| CC(=O)c1c[nH]c(O)n1 | CC(=O)c1c[nH]c(=O)[nH]1 | -9.8 | -10.0 |
| CC(=O)c1c[nH]c(O)n1 | CC(O)=C1C=NC(=O)N1 | 8.5 | 8.7 |
| CC(=O)c1c[nH]c(O)n1 | C=C(O)c1c[nH]c(=O)[nH]1 | 4.7 | 4.9 |
| CC(=O)c1c[nH]c(O)n1 | C=C(O)c1cnc(O)[nH]1 | 13.3 | 13.8 |